Enthalpies of isomers, calculated (isolated molecules, 298.15 K, ±0.6 kcal/mol):

C7H6ClN5O2

isomer: enthalpy above the lowest of these (kcal/mol)
Oc1cc(Cl)cc([C@@H](O)c2nn[nH]n2)n1: 21.9
ClCNc1cnc(Oc2ccno2)nn1: 67.8
NNc1c(/C(Cl)=N/O)cnc2ncoc12: 59.0
O=C(O)CNc1c(Cl)nnc2[nH]cnc12: 0.0
O[C@@H](Oc1cn[nH]n1)c1nccnc1Cl: 34.1

C9H5F3OS

FC(F)(F)c1cc2ccc(S)cc2o1: 0.0
FC(F)(F)c1ccc(-c2ccco2)s1: 9.5